Conformers (computed, gas phase, atoms numbered as in the SMILES, hydrogens last, ±0.1 kcal/mol)

CC(=O)O[C@H](C[SiH3])c1ccc(C#N)cc1

conformer: shape, ΔE (kcal/mol)
- 1: C1-C2-O4-C5 -177°; C2-O4-C5-C6 -161°; O4-C5-C6-Si7 -179°; O4-C5-C8-C9 54°, 0.00
- 2: C1-C2-O4-C5 -178°; C2-O4-C5-C6 -162°; O4-C5-C6-Si7 -179°; O4-C5-C8-C9 52°, 0.01
- 3: C1-C2-O4-C5 179°; C2-O4-C5-C6 -81°; O4-C5-C6-Si7 -178°; O4-C5-C8-C9 48°, 0.23
- 4: C1-C2-O4-C5 -178°; C2-O4-C5-C6 -160°; O4-C5-C6-Si7 52°; O4-C5-C8-C9 53°, 0.29
- 5: C1-C2-O4-C5 -178°; C2-O4-C5-C6 -158°; O4-C5-C6-Si7 -61°; O4-C5-C8-C9 23°, 1.26

CC(=O)O[C@H](Cc1ccc(C)cc1)c1ccco1

- 1: C1-C2-O4-C5 -179°; C2-O4-C5-C6 -83°; O4-C5-C6-C7 175°; C5-C6-C7-C8 -85°; O4-C5-C14-C15 -114°, 0.00
- 2: C1-C2-O4-C5 -177°; C2-O4-C5-C6 -155°; O4-C5-C6-C7 174°; C5-C6-C7-C8 -88°; O4-C5-C14-C15 -109°, 0.18
- 3: C1-C2-O4-C5 180°; C2-O4-C5-C6 -151°; O4-C5-C6-C7 63°; C5-C6-C7-C8 -92°; O4-C5-C14-C15 -100°, 0.44
- 4: C1-C2-O4-C5 175°; C2-O4-C5-C6 -123°; O4-C5-C6-C7 61°; C5-C6-C7-C8 83°; O4-C5-C14-C15 -110°, 0.76
- 5: C1-C2-O4-C5 -179°; C2-O4-C5-C6 -82°; O4-C5-C6-C7 165°; C5-C6-C7-C8 -76°; O4-C5-C14-C15 91°, 1.16